# Isomers (computed, gas phase, 298.15 K)

## C8H9NO2S (±0.9 kJ/mol)

| isomer | relative enthalpy (kJ/mol) |
| --- | --- |
| C[S@](=O)[C@H]1O[C@@H]1c1ccncc1 | 0 |
| C[S@](=O)[C@@H]1O[C@H]1c1ccncc1 | 3 |
| C[S@](=O)[C@@H]1O[C@@H]1c1ccncc1 | 9 |
| C[S@](=O)[C@H]1O[C@H]1c1ccncc1 | 11 |

## C2N4O4S (±2 kJ/mol)

| isomer | relative enthalpy (kJ/mol) |
| --- | --- |
| O=[N+]([O-])c1nsc([N+](=O)[O-])n1 | 0 |
| O=[N+]([O-])c1nnc([N+](=O)[O-])s1 | 73 |

## C13H13F3S2 (±1.2 kJ/mol)

| isomer | relative enthalpy (kJ/mol) |
| --- | --- |
| C=C[C@H](S/C=C\SC)c1ccc(C(F)(F)F)cc1 | 0 |
| C=C[C@H](S/C=C/SC)c1ccc(C(F)(F)F)cc1 | 1 |

## C9H10OS (±0.9 kJ/mol)

| isomer | relative enthalpy (kJ/mol) |
| --- | --- |
| C/C(=C/c1cccs1)[C@H]1CO1 | 0 |
| C/C(=C\c1cccs1)[C@H]1CO1 | 0 |

## C5H9NO3S (±1.9 kJ/mol)

| isomer | relative enthalpy (kJ/mol) |
| --- | --- |
| CN(CS)C(=O)CC(=O)O | 0 |
| CC(=O)CNC(=O)OCS | 22 |
| CC(=O)COC(=O)NCS | 31 |
| CS(=O)(=O)[C@H]1CNC(=O)C1 | 50 |
| CC(=O)CN[C@H](S)C(=O)O | 50 |
| CS(=O)(=O)N1CCCC1=O | 57 |
| CSCOC(=N)CC(=O)O | 58 |
| CC(=O)OCOC(=N)CS | 70 |
| C[S@](=O)C/C(O)=C/C(N)=O | 81 |
| C/C(=C\C(N)=O)S(C)(=O)=O | 93 |
| CS[C@H](CCC(=O)O)N=O | 230 |
| CS[C@H](COC(C)=O)N=O | 271 |

## C7H13ClO2Si (±0.9 kJ/mol)

| isomer | relative enthalpy (kJ/mol) |
| --- | --- |
| C[Si](C)(C)[C@H]1C(=O)OC[C@@H]1Cl | 0 |
| C[Si](C)(C)[C@H]1C(=O)OC[C@H]1Cl | 4 |

## C14H18 (±1 kJ/mol)

| isomer | relative enthalpy (kJ/mol) |
| --- | --- |
| C/C(=C/C1CCC1)Cc1ccccc1 | 0 |
| C/C(=C\C1CCC1)Cc1ccccc1 | 0 |

## C15H26N8 (±1.4 kJ/mol)

| isomer | relative enthalpy (kJ/mol) |
| --- | --- |
| Nc1nnncc1NC[C@H]1CN[C@H]2CNC[C@H]3NCCC[C@@]32C1 | 0 |
| Nc1nnncc1NC[C@H]1CN[C@H]2CNC[C@H]3NCCC[C@]32C1 | 12 |
| Nc1nnncc1NC[C@H]1CN[C@H]2CNC[C@@H]3NCCC[C@@]32C1 | 27 |
| Nc1nnncc1NC[C@H]1CN[C@H]2CNC[C@@H]3NCCC[C@]32C1 | 77 |